Bond lengths and angles (computed, gas phase, atoms numbered as in the SMILES, hydrogens last):

**N[C@@H]1C[C@@H]2CCC[C@H](NC(=O)[C@H]3CC[C@@H]4CCCCC[C@H]43)[C@@]2(N)N1**

bond,length (Å)
N1-C2,1.450
C2-C3,1.541
C3-C4,1.519
C4-C5,1.515
C5-C6,1.533
C6-C7,1.532
C7-C8,1.529
C8-N9,1.450
N9-C10,1.356
C10=O11,1.226
C10-C12,1.514
C12-C13,1.531
C13-C14,1.536
C14-C15,1.548
C15-C16,1.527
C16-C17,1.525
C17-C18,1.529
C18-C19,1.530
C19-C20,1.532
C20-C21,1.526
C8-C22,1.529
C22-N23,1.469
C22-N24,1.463
N24-C2,1.484
C22-C4,1.531
C21-C12,1.545
C21-C15,1.541
N1-H25,1.012
N1-H26,1.013
C2-H27,1.091
C3-H28,1.093
C3-H29,1.088
C4-H30,1.098
C5-H31,1.091
C5-H32,1.092
C6-H33,1.090
C6-H34,1.094
C7-H35,1.092
C7-H36,1.091
C8-H37,1.092
N9-H38,1.005
C12-H39,1.092
C13-H40,1.091
C13-H41,1.089
C14-H42,1.087
C14-H43,1.091
C15-H44,1.093
C16-H45,1.096
C16-H46,1.093
C17-H47,1.094
C17-H48,1.092
C18-H49,1.094
C18-H50,1.092
C19-H51,1.092
C19-H52,1.093
C20-H53,1.093
C20-H54,1.095
C21-H55,1.096
N23-H56,1.012
N23-H57,1.013
N24-H58,1.014

angle,value (degrees)
N1-C2-C3,110.8
N1-C2-N24,115.1
C3-C2-N24,105.7
C2-C3-C4,102.6
C3-C4-C5,122.8
C3-C4-C22,101.6
C5-C4-C22,112.3
C4-C5-C6,107.4
C5-C6-C7,113.1
C6-C7-C8,113.2
C7-C8-N9,109.9
C7-C8-C22,109.2
N9-C8-C22,112.5
C8-N9-C10,122.4

**O=S(=O)(Nc1nc[nH]n1)[C@@H]1C[C@H](/C=C/C(F)(F)F)CS1**

bond,length (Å)
O1=S2,1.423
S2=O3,1.429
S2-N4,1.637
N4-C5,1.385
C5:N6,1.357
N6:C7,1.320
C7:N8,1.337
N8:N9,1.357
S2-C10,1.792
C10-C11,1.545
C11-C12,1.539
C12-C13,1.494
C13=C14,1.330
C14-C15,1.490
C15-F16,1.334
C15-F17,1.341
C15-F18,1.341
C12-C19,1.528
C19-S20,1.807
N9:C5,1.320
S20-C10,1.804
N4-H21,1.006
C7-H22,1.075
N8-H23,1.003
C10-H24,1.088
C11-H25,1.087
C11-H26,1.091
C12-H27,1.091
C13-H28,1.085
C14-H29,1.082
C19-H30,1.088
C19-H31,1.090

angle,value (degrees)
O1-S2-O3,121.3
O1-S2-N4,109.2
O1-S2-C10,106.8
O3-S2-N4,104.3
O3-S2-C10,108.9
N4-S2-C10,105.4
S2-N4-C5,125.1
N4-C5-N6,123.0
N4-C5-N9,121.0
N6-C5-N9,116.0
C5-N6-C7,102.1
N6-C7-N8,110.2
C7-N8-N9,110.6
N8-N9-C5,101.1

**O=S(=O)(Nc1nc[nH]n1)[C@@H]1C[C@H](/C=C\C(F)(F)F)CS1**

bond,length (Å)
O1=S2,1.429
S2=O3,1.423
S2-N4,1.641
N4-C5,1.387
C5:N6,1.357
N6:C7,1.319
C7:N8,1.337
N8:N9,1.358
S2-C10,1.794
C10-C11,1.545
C11-C12,1.540
C12-C13,1.496
C13=C14,1.332
C14-C15,1.496
C15-F16,1.342
C15-F17,1.342
C15-F18,1.336
C12-C19,1.529
C19-S20,1.807
N9:C5,1.319
S20-C10,1.803
N4-H21,1.008
C7-H22,1.075
N8-H23,1.003
C10-H24,1.088
C11-H25,1.091
C11-H26,1.087
C12-H27,1.088
C13-H28,1.085
C14-H29,1.080
C19-H30,1.089
C19-H31,1.088

angle,value (degrees)
O1-S2-O3,121.2
O1-S2-N4,104.3
O1-S2-C10,108.7
O3-S2-N4,108.9
O3-S2-C10,107.1
N4-S2-C10,105.7
S2-N4-C5,124.8
N4-C5-N6,120.1
N4-C5-N9,123.9
N6-C5-N9,116.0
C5-N6-C7,102.1
N6-C7-N8,110.3
C7-N8-N9,110.5
N8-N9-C5,101.1

**COC/C=N/Cc1ccco1**

bond,length (Å)
C1-O2,1.415
O2-C3,1.412
C3-C4,1.500
C4=N5,1.268
N5-C6,1.459
C6-C7,1.485
C7:C8,1.356
C8:C9,1.433
C9:C10,1.354
C10:O11,1.360
O11:C7,1.364
C1-H12,1.086
C1-H13,1.094
C1-H14,1.093
C3-H15,1.094
C3-H16,1.090
C4-H17,1.096
C6-H18,1.097
C6-H19,1.089
C8-H20,1.075
C9-H21,1.075
C10-H22,1.074

angle,value (degrees)
C1-O2-C3,111.9
O2-C3-C4,111.1
C3-C4-N5,121.4
C4-N5-C6,116.3
N5-C6-C7,110.1
C6-C7-C8,133.8
C6-C7-O11,116.0
C8-C7-O11,110.2
C7-C8-C9,106.4
C8-C9-C10,105.9
C9-C10-O11,110.7
C10-O11-C7,106.8